A relaxed molecule: calculated positions (Å); atoms in the order of the SMILES, hydrogens last

Positions:
C1 -0.617 -0.943 4.483
Si2 -0.968 -0.866 2.658
C3 -2.550 0.097 2.394
C4 -1.110 -2.603 1.983
N5 0.397 -0.057 1.929
C6 0.606 0.251 0.712
C7 -0.291 0.009 -0.422
C8 -0.023 0.317 -1.704
C9 1.204 0.942 -2.260
C10 1.036 2.163 -3.202
C11 2.193 1.606 -4.059
C12 1.910 0.222 -3.441
H13 0.306 -1.491 4.677
H14 -1.427 -1.441 5.019
H15 -0.501 0.059 4.896
H16 -2.412 1.141 2.677
H17 -2.892 0.074 1.360
H18 -3.346 -0.313 3.019
H19 -1.895 -3.158 2.501
H20 -0.172 -3.140 2.124
H21 -1.341 -2.611 0.917
H22 1.548 0.748 0.467
H23 -1.241 -0.458 -0.194
H24 -0.782 0.080 -2.443
H25 1.936 1.172 -1.490
H26 0.087 2.102 -3.736
H27 1.139 3.153 -2.764
H28 2.124 1.708 -5.139
H29 3.152 1.998 -3.724
H30 1.182 -0.332 -4.037
H31 2.748 -0.429 -3.203

Bonds of each atom but hydrogen, with their lengths:
C1: Si2 1.860, H13 1.091, H14 1.092, H15 1.090
Si2: C1 1.860, C3 1.871, C4 1.869, N5 1.746
C3: Si2 1.871, H16 1.090, H17 1.089, H18 1.092
C4: Si2 1.869, H19 1.092, H20 1.090, H21 1.091
N5: Si2 1.746, C6 1.273
C6: N5 1.273, C7 1.466, H22 1.093
C7: C6 1.466, C8 1.345, H23 1.083
C8: C7 1.345, C9 1.485, H24 1.086
C9: C8 1.485, C10 1.551, C12 1.553, H25 1.087
C10: C9 1.551, C11 1.544, H26 1.091, H27 1.087
C11: C10 1.544, C12 1.542, H28 1.087, H29 1.089
C12: C9 1.553, C11 1.542, H30 1.092, H31 1.088

Double bonds: N5=C6, C7=C8

SMILES: C[Si](C)(C)/N=C\C=C/C1CCC1